Distorted molecules, calculated positions (Å), displacements from the relaxed shape (Å), forces (eV/Å, ±0.009) and work on the way back, half of force times distance (eV). Atoms in the order of the SMILES, hydrogens last

## COc1ccc([C@@H]2CC[C@H](Cl)C2=O)cc1

{"atoms": ["C", "O", "C", "C", "C", "C", "C", "C", "C", "C", "Cl", "C", "O", "C", "C", "H", "H", "H", "H", "H", "H", "H", "H", "H", "H", "H", "H", "H"],
 "positions": [[-4.957, -0.086, -0.217], [-3.873, -1.049, -0.07], [-2.629, -0.552, 0.001], [-1.628, -1.478, 0.159], [-0.262, -1.046, 0.175], [0.005, 0.285, 0.026], [1.514, 0.674, 0.036], [2.379, 0.205, -1.102], [3.819, 0.149, -0.502], [3.598, -0.24, 0.909], [3.403, -2.069, 1.058], [2.237, 0.304, 1.31], [1.876, 0.485, 2.452], [-1.003, 1.207, -0.106], [-2.334, 0.803, -0.204], [-4.862, 0.436, -1.221], [-5.899, -0.697, -0.199], [-4.948, 0.611, 0.581], [-1.897, -2.538, 0.255], [0.474, -1.804, 0.332], [1.519, 1.796, 0.045], [2.275, 0.754, -2.045], [2.081, -0.88, -1.34], [4.49, -0.489, -1.018], [4.173, 1.166, -0.487], [4.383, 0.007, 1.642], [-0.745, 2.281, -0.265], [-3.072, 1.576, -0.297]],
 "displacements": [[-0.006, 0.01, 0.01], [0.026, -0.024, -0.014], [0.007, -0.026, 0.036], [-0.011, -0.013, 0.015], [0.035, 0.012, -0.002], [-0.04, -0.007, -0.005], [0.029, -0.043, -0.009], [0.014, 0.046, -0.018], [0.038, -0.013, -0.004], [0.015, 0.038, -0.03], [0.028, -0.011, 0.026], [0.005, -0.028, -0.018], [0.021, -0.025, -0.002], [-0.025, -0.005, 0.031], [-0.017, -0.017, -0.031], [-0.003, 0.002, -0.045], [-0.032, -0.021, 0.025], [0.028, -0.016, -0.01], [-0.012, -0.032, -0.005], [-0.006, -0.006, 0.004], [-0.008, -0.015, 0.026], [-0.011, 0.006, -0.05], [0.021, -0.019, -0.024], [0.01, -0.018, 0.021], [-0.006, -0.014, -0.001], [0.012, 0.024, 0.004], [-0.007, 0.018, -0.025], [0.012, 0.01, 0.006]],
 "forces": [[0.066, -1.571, -1.84], [-1.744, 0.428, 0.074], [-0.337, 0.899, -0.781], [2.026, -0.471, 0.224], [-3.042, -1.307, 0.068], [2.808, 0.201, 0.168], [-1.983, 1.79, 0.123], [0.097, -2.714, -0.639], [-1.424, 0.942, -0.44], [0.464, -1.194, 1.53], [0.067, 0.562, -0.146], [0.1, 0.276, 0.686], [0.073, -0.157, -0.734], [-0.256, 1.259, -0.861], [0.717, 0.0, 0.847], [-0.171, -0.537, 1.219], [1.019, 0.65, -0.018], [-0.002, 0.684, 0.712], [0.177, 0.576, 0.011], [0.593, -0.115, -0.025], [0.136, -0.611, 0.072], [0.138, 0.075, 0.442], [0.352, 1.433, 0.217], [0.584, -0.428, -0.513], [0.541, 0.431, -0.078], [-0.373, -0.056, -0.447], [-0.276, -0.977, 0.279], [-0.349, -0.068, -0.149]],
 "work": [[0.017], [0.028], [0.027], [0.006], [0.061], [0.057], [0.068], [0.056], [0.032], [0.042], [0.004], [0.01], [-0.003], [0.013], [0.019], [0.028], [0.023], [0.009], [0.01], [0.001], [-0.005], [0.012], [0.013], [-0.001], [0.005], [0.004], [0.011], [0.003]]}

Sum of the work: 0.551 eV. Energy above the relaxed shape: 0.559 eV

## OCC#CCc1ccccc1

{"atoms": ["O", "C", "C", "C", "C", "C", "C", "C", "C", "C", "C", "H", "H", "H", "H", "H", "H", "H", "H", "H", "H"],
 "positions": [[-2.676, -3.095, 0.792], [-3.122, -1.84, 1.277], [-2.412, -0.757, 0.609], [-1.815, 0.158, 0.083], [-1.021, 1.218, -0.632], [0.432, 0.949, -0.543], [1.122, 0.184, -1.492], [2.46, -0.084, -1.379], [3.202, 0.507, -0.339], [2.583, 1.284, 0.656], [1.165, 1.511, 0.523], [-1.697, -3.118, 0.86], [-4.208, -1.77, 0.98], [-3.065, -1.743, 2.33], [-1.293, 2.154, -0.119], [-1.321, 1.276, -1.657], [0.533, -0.267, -2.284], [2.947, -0.656, -2.082], [4.29, 0.265, -0.247], [3.122, 1.643, 1.411], [0.698, 2.134, 1.302]],
 "displacements": [[-0.005, 0.006, -0.029], [0.011, -0.014, 0.038], [0.015, -0.033, 0.027], [-0.012, 0.0, 0.039], [0.007, 0.007, -0.018], [-0.029, -0.015, -0.026], [0.016, 0.008, -0.025], [-0.011, -0.012, -0.009], [-0.002, 0.038, -0.019], [0.017, 0.027, 0.023], [-0.036, 0.009, -0.01], [0.017, -0.025, -0.009], [-0.017, 0.023, -0.008], [-0.02, -0.026, 0.007], [-0.022, -0.018, 0.04], [0.003, 0.005, 0.005], [-0.004, -0.021, 0.001], [-0.013, 0.026, 0.033], [0.024, -0.017, -0.001], [-0.007, -0.039, -0.04], [-0.007, 0.02, 0.027]],
 "forces": [[0.974, -0.314, 0.351], [-1.266, 0.03, -1.923], [0.33, 0.841, -0.018], [0.331, 0.052, -0.613], [-1.29, -0.558, 1.44], [1.664, 0.759, 0.999], [-1.353, -0.193, 0.086], [0.066, 1.805, 1.825], [0.654, -0.454, 0.622], [-3.495, -1.923, -4.341], [1.445, -0.145, 0.396], [-1.079, 0.09, -0.054], [1.036, -0.169, 0.416], [0.185, -0.046, 1.11], [0.309, -0.12, -0.411], [-0.38, 0.047, -0.593], [0.146, 0.045, -0.074], [0.94, -1.24, -1.435], [-1.061, 0.353, -0.151], [1.888, 1.544, 2.952], [-0.041, -0.404, -0.585]],
 "work": [[0.008], [0.044], [0.012], [0.014], [0.019], [0.043], [0.013], [0.019], [0.015], [0.106], [0.029], [0.01], [0.012], [-0.003], [0.011], [0.002], [0.001], [0.046], [0.016], [0.096], [0.012]]}

Sum of the work: 0.524 eV. Energy above the relaxed shape: 0.513 eV

## CC(=O)C(=O)C[C@@H]1CO1

{"atoms": ["C", "C", "O", "C", "O", "C", "C", "C", "O", "H", "H", "H", "H", "H", "H", "H", "H"],
 "positions": [[-2.569, 0.227, -0.035], [-1.403, -0.416, 0.649], [-1.391, -1.778, 1.152], [-0.161, 0.462, 0.841], [-0.26, 1.668, 0.807], [1.148, -0.262, 1.034], [1.704, -0.589, -0.333], [1.713, 0.402, -1.405], [0.731, -0.645, -1.388], [-3.399, -0.47, -0.072], [-2.271, 0.516, -1.043], [-2.847, 1.138, 0.49], [0.97, -1.181, 1.588], [1.835, 0.38, 1.582], [2.435, -1.386, -0.372], [2.445, 0.318, -2.197], [1.321, 1.392, -1.209]],
 "displacements": [[0.0, 0.0, 0.0], [0.0, 0.0, 0.0], [0.002, -0.227, 0.084], [0.0, 0.0, 0.0], [0.0, 0.0, 0.0], [0.0, 0.0, 0.0], [0.0, 0.0, 0.0], [0.0, 0.0, 0.0], [0.0, 0.0, 0.0], [0.0, 0.0, 0.0], [0.0, 0.0, 0.0], [0.0, 0.0, 0.0], [0.0, 0.0, 0.0], [0.0, 0.0, 0.0], [0.0, 0.0, 0.0], [0.0, 0.0, 0.0], [0.0, 0.0, 0.0]],
 "forces": [[0.153, -0.711, 0.297], [0.129, -6.603, 2.509], [-0.048, 8.147, -2.983], [-0.085, -0.736, 0.262], [-0.172, -0.147, -0.066], [-0.021, 0.011, -0.02], [0.009, -0.018, -0.01], [0.036, 0.013, -0.017], [-0.017, -0.007, -0.001], [-0.029, 0.033, -0.022], [0.062, -0.032, -0.014], [0.045, 0.009, 0.07], [-0.044, -0.004, -0.011], [0.008, 0.019, -0.005], [-0.012, 0.007, 0.007], [-0.015, 0.009, 0.012], [0.002, 0.012, -0.008]],
 "work": [[0.0], [0.0], [1.05], [0.0], [0.0], [0.0], [0.0], [0.0], [0.0], [0.0], [0.0], [0.0], [0.0], [0.0], [0.0], [0.0], [0.0]]}

Sum of the work: 1.050 eV. Energy above the relaxed shape: 1.382 eV